## Tautomers, computed (isolated molecules, 298.15 K, machine-learned potential, ±1.5 kJ/mol)

tautomer A	tautomer B	ΔH (A to B) (kJ/mol)	ΔG (A to B) (kJ/mol)	B at equilibrium (%)
CN=c1[nH]nc(F)o1	CNc1nnc(F)o1	-28.3	-26.2	>99